## Reaction enthalpies from bond strengths (calculated, gas phase, 298.15 K, bond dissociation enthalpies in kJ/mol, ±2 kJ/mol)

NC(O)C(=O)NCCO + hydrogen ([H][H]) → water (O) + CCNC(=O)C(N)O: ΔH -85.9 kJ/mol
  broken: O-C in NC(O)C(=O)NCCO 403.6, H-H in hydrogen ([H][H]) 435.4
  formed: O-H in water (O) 496.4, C-H in CCNC(=O)C(N)O 428.5

NCC(=O)NCBr + chlorine (ClCl) → NCl + O=C(CCl)NCBr: ΔH 6.7 kJ/mol
  broken: N-C in NCC(=O)NCBr 352.9, Cl-Cl in chlorine (ClCl) 242.0
  formed: N-Cl in NCl 256.4, C-Cl in O=C(CCl)NCBr 331.8

NCC(=O)NCCCO + chlorine (ClCl) → NC(Cl)C(=O)NCCCO + hydrogen chloride (Cl): ΔH -108.4 kJ/mol
  broken: C-H in NCC(=O)NCCCO 366.7, Cl-Cl in chlorine (ClCl) 242.0
  formed: C-Cl in NC(Cl)C(=O)NCCCO 286.0, H-Cl in hydrogen chloride (Cl) 431.1